Computed enthalpies of homolysis (gas phase, 298.15 K, ±0.5 kcal/mol)

C#CC1CC(=O)N(S(C)(=O)=O)C1

bond: radicals formed, enthalpy of homolysis (kcal/mol)
C-H: [C]#CC1CC(=O)N(S(C)(=O)=O)C1 + [H], 133.9
C-C: [C]#C + CS(=O)(=O)N1C[CH]CC1=O, 122.1
C-H: C#CC1CC(=O)N(S([CH2])(=O)=O)C1 + [H], 104.7
C-H: C#CC1[CH]C(=O)N(S(C)(=O)=O)C1 + [H], 96.8
C-H: C#CC1[CH]N(S(C)(=O)=O)C(=O)C1 + [H], 96.7
C-H: C#C[C]1CC(=O)N(S(C)(=O)=O)C1 + [H], 86.9
C-S: C#CC1CC(=O)N([S](=O)=O)C1 + [CH3], 78.7
N-S: C#CC1C[N]C(=O)C1 + C[S](=O)=O, 76.9

C#CC1CC(=O)N(SC)C1

C-H: [C]#CC1CC(=O)N(SC)C1 + [H], 133.6
C-C: [C]#C + CSN1C[CH]CC1=O, 122.5
C-H: C#CC1[CH]C(=O)N(SC)C1 + [H], 96.5
C-H: C#CC1CC(=O)N(S[CH2])C1 + [H], 95.6
C-H: C#CC1[CH]N(SC)C(=O)C1 + [H], 95.0
C-H: C#C[C]1CC(=O)N(SC)C1 + [H], 86.7
N-S: C#CC1C[N]C(=O)C1 + C[S], 72.4
C-S: C#CC1CC(=O)N([S])C1 + [CH3], 64.8

C#CC1CC(=O)N(c2ccccc2)C1

C-H: [C]#CC1CC(=O)N(c2ccccc2)C1 + [H], 133.6
C-C: [C]#C + O=C1C[CH]CN1c1ccccc1, 122.4
C-H: C#CC1CC(=O)N(c2cc[c]cc2)C1 + [H], 113.4
C-H: C#CC1CC(=O)N(c2c[c]ccc2)C1 + [H], 112.6
C-H: C#CC1CC(=O)N(c2[c]cccc2)C1 + [H], 112.1
C-N: C#CC1C[N]C(=O)C1 + [c]1ccccc1, 108.7
C-H: C#CC1[CH]C(=O)N(c2ccccc2)C1 + [H], 96.2
C-H: C#CC1[CH]N(c2ccccc2)C(=O)C1 + [H], 94.4
C-H: C#C[C]1CC(=O)N(c2ccccc2)C1 + [H], 86.6

C#CC1CNC(=O)C1

C-H: [C]#CC1CNC(=O)C1 + [H], 133.6
C-C: [C]#C + O=C1C[CH]CN1, 122.2
N-H: C#CC1C[N]C(=O)C1 + [H], 108.2
C-H: C#CC1[CH]C(=O)NC1 + [H], 97.2
C-H: C#CC1[CH]NC(=O)C1 + [H], 94.2
C-H: C#C[C]1CNC(=O)C1 + [H], 86.4

C#CN1CC(C(N)=O)CC1=O

C-H: [C]#CN1CC(C(N)=O)CC1=O + [H], 123.0
C-N: [C]#C + NC(=O)C1C[N]C(=O)C1, 122.6
N-H: C#CN1CC(C([NH])=O)CC1=O + [H], 112.7
C-N: C#CN1CC([C]=O)CC1=O + [NH2], 100.3
C-H: C#CN1CC(C(N)=O)[CH]C1=O + [H], 95.5
C-H: C#CN1[CH]C(C(N)=O)CC1=O + [H], 94.9
C-H: C#CN1C[C](C(N)=O)CC1=O + [H], 91.5
C-C: C#CN1C[CH]CC1=O + N[C]=O, 84.5

C#CN1CC(C2CC2)CC1=O

C-N: [C]#C + O=C1CC(C2CC2)C[N]1, 123.7
C-H: [C]#CN1CC(C2CC2)CC1=O + [H], 122.6
C-H: C#CN1CC(C2[CH]C2)CC1=O + [H], 109.1
C-H: C#CN1CC([C]2CC2)CC1=O + [H], 106.9
C-C: C#CN1C[CH]CC1=O + [CH]1CC1, 97.4
C-H: C#CN1CC(C2CC2)[CH]C1=O + [H], 95.3
C-H: C#CN1C[C](C2CC2)CC1=O + [H], 94.9
C-H: C#CN1[CH]C(C2CC2)CC1=O + [H], 94.8

C#CN1CC(C=C)CC1=O

C-N: [C]#C + C=CC1C[N]C(=O)C1, 123.4
C-H: [C]#CN1CC(C=C)CC1=O + [H], 122.9
C-H: [CH]=CC1CC(=O)N(C#C)C1 + [H], 111.5
C-H: C#CN1CC([C]=C)CC1=O + [H], 108.8
C-C: C#CN1C[CH]CC1=O + [CH]=C, 98.8
C-H: C#CN1CC(C=C)[CH]C1=O + [H], 95.3
C-H: C#CN1[CH]C(C=C)CC1=O + [H], 95.0
C-H: C#CN1C[C](C=C)CC1=O + [H], 83.2

C#CN1CC(CC)CC1=O

C-N: [C]#C + CCC1C[N]C(=O)C1, 123.6
C-H: [C]#CN1CC(CC)CC1=O + [H], 122.6
C-H: C#CN1CC(C[CH2])CC1=O + [H], 101.4
C-H: C#CN1CC([CH]C)CC1=O + [H], 99.3
C-H: C#CN1C[C](CC)CC1=O + [H], 96.7
C-H: C#CN1CC(CC)[CH]C1=O + [H], 95.0
C-H: C#CN1[CH]C(CC)CC1=O + [H], 94.6
C-C: C#CN1CC([CH2])CC1=O + [CH3], 90.0
C-C: C#CN1C[CH]CC1=O + [CH2]C, 87.5